Bond strengths, calculated (gas phase, 298.15 K, machine-learned potential, ±2 kJ/mol)

C#CC(C)C=O

| bond | radicals formed | bond dissociation enthalpy (kJ/mol) |
| --- | --- | --- |
| C-C | C#C[CH]C + [CH]=O | 294.4 |
| C-C | C#C[CH]C=O + [CH3] | 304.3 |
| C-H | C#C[C](C)C=O + [H] | 332.7 |
| C-H | C#CC(C)[C]=O + [H] | 380.0 |
| C-H | C#CC([CH2])C=O + [H] | 431.3 |
| C-C | [C]#C + C[CH]C=O | 472.2 |
| C-H | [C]#CC(C)C=O + [H] | 558.5 |

C#CC(C=O)CC(=O)O

| bond | radicals formed | bond dissociation enthalpy (kJ/mol) |
| --- | --- | --- |
| C-C | C#C[CH]C=O + [CH2]C(=O)O | 288.9 |
| C-C | C#C[CH]CC(=O)O + [CH]=O | 299.2 |
| C-H | C#C[C](C=O)CC(=O)O + [H] | 343.6 |
| C-H | C#CC([C]=O)CC(=O)O + [H] | 383.8 |
| C-C | C#CC([CH2])C=O + O=[C]O | 395.6 |
| C-H | C#CC([CH]C(=O)O)C=O + [H] | 407.0 |
| C-O | C#CC(C=O)C[C]=O + [OH] | 461.4 |
| O-H | C#CC(C=O)CC([O])=O + [H] | 464.7 |
| C-C | [C]#C + O=C[CH]CC(=O)O | 478.9 |
| C-H | [C]#CC(C=O)CC(=O)O + [H] | 559.4 |

C#CC(C=O)CC(C)(C)C

| bond | radicals formed | bond dissociation enthalpy (kJ/mol) |
| --- | --- | --- |
| C-C | C#C[CH]CC(C)(C)C + [CH]=O | 287.3 |
| C-C | C#C[CH]C=O + [CH2]C(C)(C)C | 297.9 |
| C-H | C#C[C](C=O)CC(C)(C)C + [H] | 325.1 |
| C-C | C#CC(C=O)C[C](C)C + [CH3] | 358.7 |
| C-C | C#CC([CH2])C=O + C[C](C)C | 362.4 |
| C-H | C#CC([C]=O)CC(C)(C)C + [H] | 379.3 |
| C-H | C#CC([CH]C(C)(C)C)C=O + [H] | 413.4 |
| C-H | C#CC(C=O)CC([CH2])(C)C + [H] | 426.4 |
| C-C | [C]#C + CC(C)(C)C[CH]C=O | 466.7 |
| C-H | [C]#CC(C=O)CC(C)(C)C + [H] | 556.6 |

C#CC(C=O)CCC=C

| bond | radicals formed | bond dissociation enthalpy (kJ/mol) |
| --- | --- | --- |
| C-C | C#C[CH]CCC=C + [CH]=O | 297.3 |
| C-C | C#C[CH]C=O + [CH2]CC=C | 304.2 |
| C-C | C#CC([CH2])C=O + [CH2]C=C | 319.8 |
| C-H | C#C[C](C=O)CCC=C + [H] | 334.3 |
| C-H | C#CC(C=O)C[CH]C=C + [H] | 360.4 |
| C-H | C#CC([C]=O)CCC=C + [H] | 379.2 |
| C-H | C#CC([CH]CC=C)C=O + [H] | 417.4 |
| C-C | C#CC(C=O)C[CH2] + [CH]=C | 421.1 |
| C-H | C#CC(C=O)CC[C]=C + [H] | 451.3 |
| C-H | [CH]=CCCC(C#C)C=O + [H] | 465.9 |
| C-C | [C]#C + C=CCC[CH]C=O | 475.9 |
| C-H | [C]#CC(C=O)CCC=C + [H] | 556.5 |

C#CCC(C=O)Cc1ccc(C(F)(F)F)cc1

| bond | radicals formed | bond dissociation enthalpy (kJ/mol) |
| --- | --- | --- |
| C-C | C#C[CH2] + O=C[CH]Cc1ccc(C(F)(F)F)cc1 | 289.2 |
| C-C | C#CC[CH]C=O + [CH2]c1ccc(C(F)(F)F)cc1 | 290.1 |
| C-C | C#CC[CH]Cc1ccc(C(F)(F)F)cc1 + [CH]=O | 347.0 |
| C-H | C#CC[C](C=O)Cc1ccc(C(F)(F)F)cc1 + [H] | 367.8 |
| C-H | C#CCC([C]=O)Cc1ccc(C(F)(F)F)cc1 + [H] | 373.1 |
| C-H | C#CCC([CH]c1ccc(C(F)(F)F)cc1)C=O + [H] | 373.5 |
| C-H | C#C[CH]C(C=O)Cc1ccc(C(F)(F)F)cc1 + [H] | 375.5 |
| C-C | C#CCC([CH2])C=O + FC(F)(F)c1cc[c]cc1 | 435.5 |
| C-C | C#CCC(C=O)Cc1cc[c]cc1 + F[C](F)F | 463.4 |
| C-H | C#CCC(C=O)Cc1[c]cc(C(F)(F)F)cc1 + [H] | 476.3 |
| C-H | C#CCC(C=O)Cc1c[c]c(C(F)(F)F)cc1 + [H] | 477.3 |
| C-F | C#CCC(C=O)Cc1ccc([C](F)F)cc1 + [F] | 498.8 |
| C-C | [C]#C + [CH2]C(C=O)Cc1ccc(C(F)(F)F)cc1 | 525.1 |
| C-H | [C]#CCC(C=O)Cc1ccc(C(F)(F)F)cc1 + [H] | 557.5 |

C#CCC(C=O)OC

| bond | radicals formed | bond dissociation enthalpy (kJ/mol) |
| --- | --- | --- |
| C-C | C#C[CH2] + CO[CH]C=O | 258.7 |
| C-O | C#CC[CH]C=O + C[O] | 316.6 |
| C-C | C#CC[CH]OC + [CH]=O | 324.1 |
| C-H | C#CC[C](C=O)OC + [H] | 342.6 |
| C-O | C#CCC([O])C=O + [CH3] | 348.5 |
| C-H | C#CCC([C]=O)OC + [H] | 372.3 |
| C-H | C#C[CH]C(C=O)OC + [H] | 374.8 |
| C-H | C#CCC(C=O)O[CH2] + [H] | 405.0 |
| C-C | [C]#C + [CH2]C(C=O)OC | 519.0 |
| C-H | [C]#CCC(C=O)OC + [H] | 558.1 |

C#CCC(C=O)c1ccc(F)cc1

| bond | radicals formed | bond dissociation enthalpy (kJ/mol) |
| --- | --- | --- |
| C-C | C#C[CH2] + O=C[CH]c1ccc(F)cc1 | 253.7 |
| C-C | C#CC[CH]c1ccc(F)cc1 + [CH]=O | 300.8 |
| C-H | C#CC[C](C=O)c1ccc(F)cc1 + [H] | 347.5 |
| C-H | C#C[CH]C(C=O)c1ccc(F)cc1 + [H] | 377.2 |
| C-H | C#CCC([C]=O)c1ccc(F)cc1 + [H] | 378.0 |
| C-C | C#CC[CH]C=O + Fc1cc[c]cc1 | 395.8 |
| C-H | C#CCC(C=O)c1[c]cc(F)cc1 + [H] | 473.2 |
| C-H | C#CCC(C=O)c1c[c]c(F)cc1 + [H] | 482.7 |
| C-C | [C]#C + [CH2]C(C=O)c1ccc(F)cc1 | 525.1 |
| C-F | C#CCC(C=O)c1cc[c]cc1 + [F] | 529.5 |
| C-H | [C]#CCC(C=O)c1ccc(F)cc1 + [H] | 558.2 |

C#CCC(C=O)c1ccc(OC)cc1

| bond | radicals formed | bond dissociation enthalpy (kJ/mol) |
| --- | --- | --- |
| C-C | C#C[CH2] + COc1ccc([CH]C=O)cc1 | 249.7 |
| C-O | C#CCC(C=O)c1ccc([O])cc1 + [CH3] | 273.5 |
| C-C | C#CC[CH]c1ccc(OC)cc1 + [CH]=O | 300.8 |
| C-H | C#CC[C](C=O)c1ccc(OC)cc1 + [H] | 342.8 |
| C-H | C#C[CH]C(C=O)c1ccc(OC)cc1 + [H] | 376.9 |
| C-H | C#CCC([C]=O)c1ccc(OC)cc1 + [H] | 377.9 |
| C-C | C#CC[CH]C=O + COc1cc[c]cc1 | 398.1 |
| C-H | C#CCC(C=O)c1ccc(O[CH2])cc1 + [H] | 408.9 |
| C-O | C#CCC(C=O)c1cc[c]cc1 + C[O] | 427.4 |
| C-H | C#CCC(C=O)c1[c]cc(OC)cc1 + [H] | 471.1 |
| C-H | C#CCC(C=O)c1c[c]c(OC)cc1 + [H] | 471.3 |
| C-C | [C]#C + [CH2]C(C=O)c1ccc(OC)cc1 | 525.2 |
| C-H | [C]#CCC(C=O)c1ccc(OC)cc1 + [H] | 557.5 |